**Geometry, calculated (gas phase, Å, at the energy minimum)**

**CO[C@]1(SC)Cc2c(S(C)(=O)=O)nsc2[C@@H]1S(C)(=O)=O, C10H15NO5S4**

35
CO[C@]1(SC)Cc2c(S(C)(=O)=O)nsc2[C@@H]1S(C)(=O)=O C10H15NO5S4
C -1.2233 -3.2766 1.4462
C -0.7179 1.9539 -1.7533
C 1.6267 -0.4757 2.7607
H 1.5958 -1.0832 3.6593
N -1.3597 1.5126 -2.8206
O -0.2148 3.8833 -0.1463
H 2.2429 -3.0386 -0.8277
S 2.5033 -0.6811 -0.2950
C 0.4493 0.9025 0.4649
C -2.0100 4.3852 -1.9790
H -2.1557 -3.6491 1.8655
O -2.5209 -2.4062 -0.6120
C 2.8415 -2.4432 -0.1411
H -0.5434 -2.9401 2.2191
C -0.1764 -1.3480 -0.3763
C 0.8579 -0.5949 0.5145
H 1.3028 1.5731 0.5408
S -1.4531 -0.1277 -2.7691
C -0.2599 0.9760 -0.8489
H 1.1874 0.4997 2.9693
C -0.5942 -0.2661 -1.3157
H -2.7605 4.0309 -1.2786
O 0.5194 4.1288 -2.5035
H -2.2455 4.0953 -2.9986
O 0.8671 -1.1772 1.7837
H 0.2334 -2.2356 -0.8553
H -1.8812 5.4623 -1.8994
H -0.2419 1.1191 1.2804
S -1.6953 -1.9010 0.4493
H 2.6577 -0.3489 2.4304
O -2.1750 -0.8453 1.2891
H 2.6775 -2.7697 0.8829
S -0.4506 3.6925 -1.5483
H 3.8903 -2.5744 -0.3950
H -0.7738 -4.0326 0.8077

Rotational constants (GHz): 0.380, 0.191, 0.163

**CO[C@]1(SC)O[C@@H](N)C[C@H]1COc1cccc2scnc12, C14H18N2O3S2**

39
CO[C@]1(SC)O[C@@H](N)C[C@H]1COc1cccc2scnc12 C14H18N2O3S2
H -0.1346 -0.1621 -2.1941
N -0.3192 -1.2390 2.4447
C -0.8691 -2.4200 0.3384
C -1.9954 3.4399 -1.7914
C -2.0483 4.2635 -0.6857
H -0.8657 2.8548 3.8198
H 3.2104 1.2354 -0.9507
O 1.3324 -1.5984 0.7602
H -0.3626 -2.6185 -1.7844
O -0.7933 0.2892 -0.2817
H -2.3690 5.2910 -0.7651
H -1.8027 -1.9086 0.5591
C 1.2661 -1.9409 -0.5794
C 2.8601 -3.6677 -0.1554
H -1.7810 -0.7072 -1.7888
H 0.3691 -1.1156 3.1734
C -1.2559 2.3760 0.6578
H 3.0664 -4.6770 -0.4974
O 1.6666 -3.2717 -0.8193
C -1.5827 2.0975 -1.7054
H 2.1554 0.5789 0.3207
S 2.4021 -0.8891 -1.5553
H -0.5369 -0.3261 2.0583
H -1.0622 -3.4879 0.2853
H -2.2801 3.8309 -2.7579
H 0.4756 -3.0516 1.9351
C -0.2229 -1.9222 -0.9590
H 1.4487 1.3112 -1.1400
H 2.7244 -3.6638 0.9256
N -0.9174 1.9593 1.9313
C 2.2735 0.7213 -0.7492
C -1.0675 2.9390 2.7628
C 0.1553 -2.1296 1.4497
C -0.7636 -0.5832 -1.4063
C -1.6708 3.7074 0.5414
S -1.6228 4.4439 2.1040
H -1.5610 1.4977 -2.6016
H 3.6902 -3.0112 -0.4129
C -1.2114 1.5545 -0.4866

Rotational constants (GHz): 0.538, 0.164, 0.149

**CO[C@]1(SC)O[C@@H](N)C[C@@H]1COc1cccc2scnc12, C14H18N2O3S2**

39
CO[C@]1(SC)O[C@@H](N)C[C@@H]1COc1cccc2scnc12 C14H18N2O3S2
H -4.8445 2.0191 -0.8708
H 1.3311 1.8349 0.1035
C 0.7956 -1.2515 -1.4536
S -3.2202 2.7618 1.6121
S 1.5077 -0.2783 2.3985
C 1.7140 -0.8771 0.6838
H -0.0744 -1.1825 -2.1017
H -0.3181 -1.8300 2.4326
H -1.1501 -2.4487 -0.1412
C 4.0184 -1.4402 0.9412
N -0.5097 -3.1207 -0.5446
C 0.8008 -2.5652 -0.6761
C -3.2463 1.5954 -2.2514
H -0.1811 -0.1332 0.1007
C -1.5139 2.8634 1.9094
H 4.0047 -1.3081 2.0223
C -0.9643 1.8009 -1.4334
H 3.8569 -2.4909 0.7067
H 2.2138 1.1361 -1.2740
H -1.1504 3.1709 2.8782
H -0.4945 -3.9338 0.0554
H -3.9088 1.3617 -3.0726
C -2.8762 2.2540 -0.0052
C 0.8134 -0.2042 -0.3463
H 1.4446 -3.3209 -1.1211
C -1.4801 2.1974 -0.1820
C -0.1896 -0.7869 2.7108
C 1.2585 1.1793 -0.7600
O 3.0379 -0.6251 0.3081
C -3.7781 1.9591 -1.0270
O 1.3914 -2.2381 0.6177
H 1.6962 -1.1608 -2.0588
C -1.8639 1.5103 -2.4486
O 0.3554 1.7287 -1.7376
N -0.7324 2.5557 0.9281
H 4.9732 -1.1122 0.5430
H -1.4616 1.2137 -3.4066
H -0.9007 -0.1554 2.1804
H -0.3549 -0.6785 3.7803

Rotational constants (GHz): 0.435, 0.195, 0.171

**CO[C@]1(SC)OCCC[C@H]1[N+](=O)[O-], C7H13NO4S**

26
CO[C@]1(SC)OCCC[C@H]1[N+](=O)[O-] C7H13NO4S
C 0.4694 1.1799 -1.6905
H 1.0659 2.0255 -2.0300
H 0.3261 0.1633 -3.5892
O 1.3930 2.0917 1.6135
H 0.1449 -2.1420 -2.5282
O 0.6904 -0.7486 1.4511
H 1.7410 -0.2884 -2.6401
O -0.2153 2.8125 0.3536
C 0.6800 -0.0397 -2.5784
H 0.6208 -2.8214 1.3561
C 0.1093 -0.4141 0.2528
C 0.3013 -2.0066 2.0004
H -1.0695 0.4041 2.6205
H -0.5760 1.4835 -1.7025
H -2.8256 0.4236 2.3783
H 0.8033 -2.0675 2.9600
S -1.7285 -0.1986 0.3901
C -1.8685 0.7071 1.9484
H -0.7789 -2.0538 2.1356
N 0.6614 2.0095 0.6412
O 0.3382 -1.4590 -0.6533
C -0.0734 -1.2177 -2.0000
H 1.9183 0.5907 -0.1759
H -1.1521 -1.0434 -2.0341
C 0.8608 0.8298 -0.2682
H -1.8362 1.7795 1.7888

Rotational constants (GHz): 0.835, 0.770, 0.590